## Computed deprotonation enthalpies of C#Cc1ccc2cccnc2c1 (isolated molecules, 298.15 K, machine-learned potential, ±2 kJ/mol)

ion formed,atom,deprotonation enthalpy (kJ/mol)
[C-]#Cc1ccc2cccnc2c1,C,1535.5